Computed positions (Å) and forces (eV/Å, ±0.009), a distorted molecule. Atoms in the order of the SMILES, hydrogens last

CN(C)CC(=O)/N=C\C#N:

Energy above the relaxed shape: 0.501 eV

atom x y z Fx Fy Fz
C1 -1.347 0.416 0.835 0.548 -0.843 0.869
N2 -0.291 -0.502 0.429 0.196 -0.566 0.986
C3 -0.520 -1.784 1.122 2.829 -0.554 -2.330
C4 1.007 0.062 0.805 0.110 -0.607 -0.148
C5 1.360 1.067 -0.252 1.486 2.405 0.323
O6 1.492 2.282 -0.046 -0.475 -2.557 -0.662
N7 1.743 0.478 -1.521 0.877 0.885 3.557
C8 0.867 0.435 -2.384 0.353 -1.052 -4.554
C9 -0.458 0.922 -2.394 -0.913 0.270 0.600
N10 -1.552 1.294 -2.400 -0.222 0.110 -0.128
H11 -1.383 0.502 1.943 -0.016 0.219 -0.465
H12 -2.260 -0.003 0.489 -0.913 -0.098 -0.256
H13 -1.172 1.346 0.368 -0.069 1.185 -0.264
H14 -1.455 -2.170 0.818 -0.904 -0.511 -0.299
H15 0.336 -2.480 0.779 -1.515 0.779 0.511
H16 -0.462 -1.734 2.172 -0.033 0.358 1.559
H17 1.016 0.534 1.801 -0.034 -0.006 -0.257
H18 1.793 -0.724 0.777 -0.549 0.352 0.005
H19 1.227 0.049 -3.383 -0.755 0.234 0.952

Bond to hydrogen, length, relaxed length, force on H away from its neighbour:
C1–H11 1.112 1.100 -0.446
C1–H12 1.062 1.088 0.907
C1–H13 1.055 1.087 1.150
C3–H14 1.056 1.089 1.073
C3–H15 1.155 1.088 -1.743
C3–H16 1.053 1.100 1.570
C4–H17 1.102 1.098 -0.235
C4–H18 1.112 1.090 -0.637
C8–H19 1.130 1.083 -1.162